**Bond lengths and angles (calculated, isolated molecules, atoms numbered as in the SMILES, hydrogens last)**

O=C1O[C@H]([N+](=O)[O-])C[C@H]1F

bond: length (Å)
O1=C2: 1.183
C2-O3: 1.379
O3-C4: 1.392
C4-N5: 1.518
N5=O6: 1.217
N5-O7: 1.218
C4-C8: 1.524
C8-C9: 1.516
C9-F10: 1.369
C9-C2: 1.528

angle: value (degrees)
O1-C2-O3: 122.6
O1-C2-C9: 128.8
O3-C2-C9: 108.6
C2-O3-C4: 110.6
O3-C4-N5: 108.9
O3-C4-C8: 107.4
N5-C4-C8: 108.0
C4-N5-O6: 116.4
C4-N5-O7: 116.7
O6-N5-O7: 126.8
C4-C8-C9: 102.0
C8-C9-F10: 112.3
C8-C9-C2: 103.3
F10-C9-C2: 109.8

CC(=O)O[C@H]1C[C@@H](O)OC1=O

bond: length (Å)
C1-C2: 1.494
C2=O3: 1.208
C2-O4: 1.341
O4-C5: 1.428
C5-C6: 1.521
C6-C7: 1.540
C7-O8: 1.375
C7-O9: 1.446
O9-C10: 1.344
C10=O11: 1.194
C10-C5: 1.530

angle: value (degrees)
C1-C2-O3: 125.5
C1-C2-O4: 111.6
O3-C2-O4: 122.9
C2-O4-C5: 116.2
O4-C5-C6: 116.7
O4-C5-C10: 112.0
C6-C5-C10: 104.6
C5-C6-C7: 105.3
C6-C7-O8: 114.9
C6-C7-O9: 105.6
O8-C7-O9: 110.3
C7-O9-C10: 112.0
O9-C10-O11: 124.3
O9-C10-C5: 109.5

c1coc([C@@H]2C=C[C@H](c3ccncc3)C=C2)c1

bond: length (Å)
C1:C2: 1.353
C2:O3: 1.361
O3:C4: 1.364
C4-C5: 1.495
C5-C6: 1.504
C6=C7: 1.331
C7-C8: 1.502
C8-C9: 1.517
C9:C10: 1.393
C10:C11: 1.387
C11:N12: 1.338
N12:C13: 1.333
C13:C14: 1.392
C8-C15: 1.502
C15=C16: 1.331
C4:C17: 1.357
C17:C1: 1.433
C16-C5: 1.504
C14:C9: 1.389

angle: value (degrees)
C2-C1-C17: 105.9
C1-C2-O3: 110.6
C2-O3-C4: 106.9
O3-C4-C5: 116.9
O3-C4-C17: 110.0
C5-C4-C17: 133.1
C4-C5-C6: 111.0
C4-C5-C16: 111.2
C6-C5-C16: 112.1
C5-C6-C7: 123.8
C6-C7-C8: 124.0
C7-C8-C9: 110.4
C7-C8-C15: 112.0
C9-C8-C15: 110.2

COCNC(=O)[C@H](N)C(N)=O

bond: length (Å)
C1-O2: 1.416
O2-C3: 1.400
C3-N4: 1.440
N4-C5: 1.343
C5=O6: 1.227
C5-C7: 1.534
C7-N8: 1.449
C7-C9: 1.542
C9-N10: 1.346
C9=O11: 1.217

angle: value (degrees)
C1-O2-C3: 112.6
O2-C3-N4: 113.2
C3-N4-C5: 123.3
N4-C5-O6: 124.9
N4-C5-C7: 114.3
O6-C5-C7: 120.8
C5-C7-N8: 113.0
C5-C7-C9: 110.2
N8-C7-C9: 109.5
C7-C9-N10: 115.1
C7-C9-O11: 120.3
N10-C9-O11: 124.5

FC(F)c1cccc(/C=C\c2ccncc2)c1

bond: length (Å)
F1-C2: 1.359
C2-F3: 1.358
C2-C4: 1.501
C4:C5: 1.392
C5:C6: 1.390
C6:C7: 1.389
C7:C8: 1.397
C8-C9: 1.473
C9=C10: 1.342
C10-C11: 1.473
C11:C12: 1.394
C12:C13: 1.389
C13:N14: 1.335
N14:C15: 1.337
C15:C16: 1.387
C8:C17: 1.396
C17:C4: 1.390
C16:C11: 1.396

angle: value (degrees)
F1-C2-F3: 107.3
F1-C2-C4: 110.4
F3-C2-C4: 110.8
C2-C4-C5: 120.7
C2-C4-C17: 118.9
C5-C4-C17: 120.4
C4-C5-C6: 119.4
C5-C6-C7: 120.2
C6-C7-C8: 120.7
C7-C8-C9: 119.7
C7-C8-C17: 118.7
C9-C8-C17: 121.5
C8-C9-C10: 127.2
C9-C10-C11: 127.2